**Vibrations of O=C(O)[C@@H](O)O[C@@H](c1nonc1O)n1cnnn1, C6H6N6O6, computed (isolated molecules, harmonic)**

Vibrational wavenumbers, cm⁻¹: 29, 34, 48, 59, 69, 97, 118, 152, 205, 232, 256, 296, 323, 325, 389, 442, 480, 509, 524, 576, 610, 620, 663, 678, 680, 708, 727, 744, 779, 840, 872, 880, 908, 952, 970, 971, 1027, 1041, 1062, 1095, 1114, 1124, 1174, 1201, 1204, 1253, 1284, 1315, 1327, 1367, 1384, 1416, 1420, 1472, 1494, 1507, 1518, 1575, 1677, 1823, 3065, 3076, 3310, 3586, 3667, 3764
Zero-point energy: 4.346 eV
Entropy at 298.15 K (vibrations below 60 cm^-1 counted as 60): 525.9 J/(mol K)
Rotational constants (GHz): 0.468, 0.404, 0.240